Computed conformers (isolated molecules, atoms numbered as in the SMILES, hydrogens last, from a machine-learned potential, ±0.004 eV)

**C=C(C)c1cc(C(=O)O)n[nH]1**

conformer: shape, relative energy (eV)
- 1: C1-C2-C4-C5 0°; C5-C6-C7-O8 0°; C6-C7-O9-H18 0°; hydrogen bond O9-H···N10 2.11 Å, 0.000
- 2: C1-C2-C4-C5 -176°; C5-C6-C7-O8 -1°; C6-C7-O9-H18 -180°, 0.020
- 3: C1-C2-C4-C5 0°; C5-C6-C7-O8 0°; C6-C7-O9-H18 -180°, 0.044
- 4: C1-C2-C4-C5 -175°; C5-C6-C7-O8 180°; C6-C7-O9-H18 180°, 0.058
- 5: C1-C2-C4-C5 0°; C5-C6-C7-O8 -180°; C6-C7-O9-H18 -180°, 0.079

**C=C(C)c1cc(C(=O)OC)n[nH]1**

- 1: C1-C2-C4-C5 -178°; C5-C6-C7-O8 1°; C6-C7-O9-C10 180°, 0.000
- 2: C1-C2-C4-C5 -172°; C5-C6-C7-O8 -179°; C6-C7-O9-C10 -180°, 0.036
- 3: C1-C2-C4-C5 0°; C5-C6-C7-O8 -180°; C6-C7-O9-C10 -180°, 0.056
- 4: C1-C2-C4-C5 -1°; C5-C6-C7-O8 -15°; C6-C7-O9-C10 -10°, 0.343

**C=C(C)c1cc(C2CC2)[nH]n1**

- 1: C1-C2-C4-C5 2°; C5-C6-C7-C8 26°, 0.000
- 2: C1-C2-C4-C5 2°; C5-C6-C7-C8 -88°, 0.000
- 3: C1-C2-C4-C5 0°; C5-C6-C7-C8 -146°, 0.028
- 4: C1-C2-C4-C5 180°; C5-C6-C7-C8 -34°, 0.055

**C=C(C)c1cc(OC)n[nH]1**

- 1: C1-C2-C4-C5 0°; C5-C6-O7-C8 180°, 0.000
- 2: C1-C2-C4-C5 -166°; C5-C6-O7-C8 0°, 0.098
- 3: C1-C2-C4-C5 -1°; C5-C6-O7-C8 0°, 0.105

**C=C(C)c1cc(Oc2ccccc2)[nH]n1**

- 1: C1-C2-C4-C5 -1°; C5-C6-O7-C8 10°; C6-O7-C8-C9 67°, 0.000
- 2: C1-C2-C4-C5 2°; C5-C6-O7-C8 -90°; C6-O7-C8-C9 0°, 0.001
- 3: C1-C2-C4-C5 -1°; C5-C6-O7-C8 94°; C6-O7-C8-C9 179°, 0.001
- 4: C1-C2-C4-C5 177°; C5-C6-O7-C8 -32°; C6-O7-C8-C9 -42°, 0.051
- 5: C1-C2-C4-C5 179°; C5-C6-O7-C8 11°; C6-O7-C8-C9 66°, 0.058

**C=C(C)c1cc(S(C)(=O)=O)n[nH]1**

- 1: C1-C2-C4-C5 170°; C5-C6-S7-C8 129°, 0.000
- 2: C1-C2-C4-C5 4°; C5-C6-S7-C8 130°, 0.019